## Reaction energies, calculated (isolated molecules, 298.15 K, ±4 kJ/mol)

{"reaction": "CCC1CCC(N)CC1 + C (methane) → CC (ethane) + CC1CCC(N)CC1", "heat_of_reaction_kj_per_mol": 9, "gibbs_energy_of_reaction_kj_per_mol": 6, "log10_k": -1.0}
{"reaction": "CCC1CCC(N)CC1 + ClCl (chlorine) → NC1CCC(CCCl)CC1 + Cl (hydrogen chloride)", "heat_of_reaction_kj_per_mol": -121, "gibbs_energy_of_reaction_kj_per_mol": -119, "log10_k": 20.8}
{"reaction": "CCC1CCC(N)CC1 + ClCl (chlorine) → CCC1CCC(N)(Cl)CC1 + Cl (hydrogen chloride)", "heat_of_reaction_kj_per_mol": -155, "gibbs_energy_of_reaction_kj_per_mol": -151, "log10_k": 26.5}
{"reaction": "CC(C)C1CCCC(c2ccccc2)C1 + ClCl (chlorine) → CC(C)C1CCCC(c2cccc(Cl)c2)C1 + Cl (hydrogen chloride)", "heat_of_reaction_kj_per_mol": -125, "gibbs_energy_of_reaction_kj_per_mol": -122, "log10_k": 21.4}
{"reaction": "CC(C)C1CCCC(c2ccccc2)C1 + ClCl (chlorine) → CC(CCl)C1CCCC(c2ccccc2)C1 + Cl (hydrogen chloride)", "heat_of_reaction_kj_per_mol": -120, "gibbs_energy_of_reaction_kj_per_mol": -118, "log10_k": 20.7}
{"reaction": "CC(C)C1CCCC(c2ccccc2)C1 + O[N+](=O)[O-] (nitric acid) → CC(C)C1CCCC(c2ccc([N+](=O)[O-])cc2)C1 + O (water)", "heat_of_reaction_kj_per_mol": -131, "gibbs_energy_of_reaction_kj_per_mol": -125, "log10_k": 21.8}
{"reaction": "CC(C)C1CCCC(c2ccccc2)C1 + ClCl (chlorine) → CC(C)C1CCCC(c2ccccc2Cl)C1 + Cl (hydrogen chloride)", "heat_of_reaction_kj_per_mol": -117, "gibbs_energy_of_reaction_kj_per_mol": -112, "log10_k": 19.7}